A relaxed molecule, computed positions (bohr). Atoms in no particular order

29
C10H12N2O4S
C -2.116 2.411 3.545
H -0.171 8.226 -0.375
C 0.417 2.749 2.922
C 2.394 0.843 3.696
O 0.436 -10.225 -2.932
S 0.249 -7.733 -3.963
H 4.098 1.778 4.367
O -1.804 -7.095 -5.602
H -4.625 9.063 -0.868
H 3.252 -8.183 -7.041
H 3.045 -4.961 -6.022
H -1.600 -5.859 -0.153
C 0.054 -5.648 -1.352
C 3.120 -6.921 -5.423
H 4.661 -7.241 -4.109
C -0.726 6.590 0.719
C 3.147 -0.736 1.455
C 1.082 4.859 1.494
C -3.267 6.245 1.351
H 1.661 -0.378 5.181
O 4.929 -0.435 0.114
O 1.347 -2.605 1.114
C -3.941 4.135 2.779
H -6.848 7.369 0.568
H -5.898 3.849 3.299
H -2.679 0.779 4.642
N 1.822 -4.064 -1.041
H 3.039 5.148 0.972
N -5.073 8.043 0.673

Bonds of each atom but hydrogen, with their lengths:
C1: C3 2.630, C23 2.625, H26 2.045
C3: C1 2.630, C4 2.853, C18 2.633
C4: C3 2.853, H7 2.056, C17 2.843, H20 2.058
O5: S6 2.703
S6: O5 2.703, O8 2.703, C13 3.347, C14 3.322
O8: S6 2.703
C13: S6 3.347, H12 2.054, N27 2.394
C14: S6 3.322, H10 2.056, H11 2.051, H15 2.050
C16: H2 2.045, C18 2.620, C19 2.641
C17: C4 2.843, O21 2.250, O22 2.617
C18: C3 2.633, C16 2.620, H28 2.046
C19: C16 2.641, C23 2.635, N29 2.637
O21: C17 2.250
O22: C17 2.617, N27 2.645
C23: C1 2.625, C19 2.635, H25 2.045
N27: C13 2.394, O22 2.645
N29: H9 1.902, C19 2.637, H24 1.902

Double bonds: O5=S6, S6=O8, C13=N27, C17=O21
Aromatic bonds: C1:C3, C1:C23, C3:C18, C16:C18, C16:C19, C19:C23

SMILES: CS(=O)(=O)/C=N/OC(=O)Cc1ccc(N)cc1

Atoms in the order of the SMILES: C14, S6, O5, O8, C13, N27, O22, C17, O21, C4, C3, C1, C23, C19, N29, C16, C18